Calculated bond dissociation enthalpies (gas phase, 298.15 K, some bonds left out, ±0.02 eV):

CN(C)C1CCN(C(F)(F)F)CC1

| bond | radicals formed | bond dissociation enthalpy (eV) |
| --- | --- | --- |
| C-N | [CH3] + C[N]C1CCN(C(F)(F)F)CC1 | 3.349 |
| C-N | C[N]C + FC(F)(F)N1CC[CH]CC1 | 3.381 |
| C-N | CN(C)C1CC[N]CC1 + F[C](F)F | 4.233 |
| C-F | CN(C)C1CCN([C](F)F)CC1 + [F] | 5.428 |
| C-H | [CH2]N(C)C1CCN(C(F)(F)F)CC1 + [H] | 3.974 |
| C-H | CN(C)[C]1CCN(C(F)(F)F)CC1 + [H] | 3.981 |
| C-H | CN(C)C1[CH]CN(C(F)(F)F)CC1 + [H] | 4.377 |

CN(C)C1CCN(C(N)=O)CC1

| bond | radicals formed | bond dissociation enthalpy (eV) |
| --- | --- | --- |
| C-N | [CH3] + C[N]C1CCN(C(N)=O)CC1 | 3.340 |
| C-N | C[N]C + NC(=O)N1CC[CH]CC1 | 3.359 |
| C-N | CN(C)C1CC[N]CC1 + N[C]=O | 3.883 |
| C-N | CN(C)C1CCN([C]=O)CC1 + [NH2] | 4.095 |
| C-H | [CH2]N(C)C1CCN(C(N)=O)CC1 + [H] | 3.973 |
| C-H | CN(C)[C]1CCN(C(N)=O)CC1 + [H] | 3.979 |
| C-H | CN(C)C1[CH]CN(C(N)=O)CC1 + [H] | 4.342 |
| C-H | CN(C)C1C[CH]N(C(N)=O)CC1 + [H] | 3.970 |
| N-H | CN(C)C1CCN(C([NH])=O)CC1 + [H] | 4.617 |